Geometry, calculated (isolated molecules, Å, at the energy minimum)

CO/C=C/C(=O)CCO, C6H10O3

Rotational constants (GHz): 5.288, 0.635, 0.587

19
C6H10O3
C 0.75 -0.15 0.12
H 3.14 1.51 -1.75
O 1.50 -0.86 0.77
C -3.45 -0.30 0.84
O 3.34 -0.45 -1.34
C 1.29 0.79 -0.94
H 3.19 1.14 -0.02
H 0.88 0.46 -1.91
H 3.10 -1.04 -0.61
O -2.52 -1.12 1.55
H -4.43 -0.54 1.24
H 0.89 1.79 -0.76
H -1.30 0.52 -0.29
H -3.22 0.75 1.00
C -1.24 -0.98 1.22
C 2.80 0.81 -0.99
H -3.41 -0.53 -0.23
H -0.60 -1.63 1.80
C -0.71 -0.15 0.31

Cn1nccc1NO, C4H7N3O

Rotational constants (GHz): 3.525, 1.965, 1.367

15
C4H7N3O
H -0.08 -0.85 -2.06
H -2.19 0.65 2.41
C -1.46 0.39 1.65
H 2.12 -0.96 0.79
H -0.37 0.90 -2.17
H 0.45 -0.07 2.72
C 0.32 -0.21 0.53
N -0.72 0.02 -0.30
C -0.72 -0.04 -1.74
H 2.51 0.15 -1.41
H -1.74 -0.22 -2.06
N 1.55 -0.66 0.01
O 2.26 0.47 -0.54
N -1.82 0.41 0.37
C -0.12 0.02 1.81

Nc1ccc(-c2ccc(C(F)(F)F)[nH]2)cc1, C11H9F3N2

Rotational constants (GHz): 1.646, 0.214, 0.198

25
C11H9F3N2
H -3.94 -0.56 0.35
H 0.05 0.59 2.83
C -3.01 0.00 -1.50
H 1.99 -0.43 -0.74
C 4.24 -0.19 0.82
N -4.21 0.03 -2.22
H 0.29 0.67 -1.87
F 4.99 -0.33 1.91
H -1.78 0.59 -3.17
H -4.94 -0.54 -1.84
H -1.85 -0.53 1.64
C 2.81 -0.02 1.16
C 0.61 0.10 0.77
C -3.01 -0.30 -0.14
C -0.63 0.37 -1.38
C 2.21 0.27 2.36
N 1.84 -0.11 0.20
F 4.44 -1.26 0.04
C -1.80 0.33 -2.11
C -0.62 0.06 -0.01
H -4.10 -0.11 -3.22
C 0.82 0.35 2.11
F 4.73 0.86 0.13
H 2.72 0.43 3.30
C -1.83 -0.27 0.59

CSCC(=N)c1ccc(Cl)cc1, C9H10ClNS

Rotational constants (GHz): 2.465, 0.261, 0.248

22
C9H10ClNS
C 0.77 0.02 0.30
N -0.06 1.96 -0.80
C 2.11 0.23 2.31
C -0.80 -0.22 -1.71
C 1.77 -1.95 1.30
H -1.32 -1.01 -1.15
H -4.08 1.45 -2.07
H 2.55 0.83 3.10
C 1.00 -1.35 0.31
C -3.27 0.95 -1.55
H -3.64 0.02 -1.12
S -1.99 0.60 -2.77
C 2.32 -1.15 2.30
H -0.09 -0.72 -2.37
H 1.17 1.87 1.30
H -0.66 2.25 -1.58
C 1.34 0.80 1.31
H 1.95 -3.01 1.31
H 0.58 -1.99 -0.46
H -2.89 1.60 -0.76
Cl 3.28 -1.88 3.54
C -0.04 0.69 -0.75

OB(O)[C@H]1C[C@H]1/C=C/C1CC1, C8H13BO2

Rotational constants (GHz): 2.076, 0.464, 0.423

24
C8H13BO2
C -0.54 1.39 0.58
C -0.19 2.58 -0.33
B 0.29 2.37 -1.79
H 0.34 -0.78 1.91
C 0.05 -0.99 0.89
H 0.01 1.50 -3.50
H 0.25 3.41 0.21
C -1.62 2.27 0.04
H -0.09 -2.58 -0.58
H -2.25 1.86 -0.74
H 1.99 -2.74 1.70
H 1.81 -3.92 0.32
C -0.07 -3.50 1.43
H -2.12 2.94 0.73
O -0.40 1.55 -2.63
H -0.68 -0.21 -0.91
H -0.28 1.55 1.61
C 0.20 -2.39 0.45
O 1.41 2.98 -2.30
C -0.40 0.00 0.11
C 1.33 -3.22 0.99
H -0.55 -4.39 1.06
H -0.36 -3.21 2.43
H 1.86 3.53 -1.66

C1CCC[C@H]2[C@H](CC1)CC[C@H]1SCC[C@H]21, C14H24S

Rotational constants (GHz): 1.061, 0.333, 0.270

39
C14H24S
H -0.96 2.69 0.89
C -0.74 1.34 2.53
H -2.08 -0.06 0.29
C 0.01 0.17 -0.21
H -1.77 1.25 -0.79
C 0.30 0.25 -1.72
C -1.43 1.77 1.24
H 1.22 2.33 -4.22
C 1.65 -0.34 -2.06
H -0.79 0.01 4.19
C -1.33 0.13 3.24
H 2.30 -1.46 0.33
H 0.33 -2.55 1.96
C 0.16 -1.29 0.27
H -0.12 1.19 -4.41
C 1.47 -1.93 -0.21
H -0.46 -0.34 -2.24
H -2.08 -1.30 1.78
H 0.77 0.78 0.29
H 0.94 -2.34 -2.27
H 0.32 1.17 2.34
H -1.43 -1.99 3.24
H -0.63 2.17 -2.28
C 0.74 1.45 -3.79
H -0.78 2.19 3.23
C 0.08 -1.50 1.79
C 1.71 -1.81 -1.71
S 1.91 0.04 -3.82
H 2.42 0.19 -1.48
C -1.39 0.75 0.10
H 0.88 -0.93 2.27
H 1.08 2.25 -1.81
H 2.67 -2.24 -1.97
C 0.33 1.64 -2.34
C -1.26 -1.21 2.50
H -0.67 -1.85 -0.18
H -2.47 2.02 1.45
H 1.47 -2.98 0.09
H -2.37 0.33 3.51